Computed conformers of CC#C/C=C\C=N/COC (gas phase, atoms numbered as in the SMILES, hydrogens last, machine-learned potential, ±0.1 kcal/mol)

{"conformer": "1", "shape": "C4-C5-C6-N7 179°; C6-N7-C8-O9 174°; N7-C8-O9-C10 65°", "energy_above_the_lowest_kcal_per_mol": 0.00}
{"conformer": "2", "shape": "C4-C5-C6-N7 -179°; C6-N7-C8-O9 -59°; N7-C8-O9-C10 -68°", "energy_above_the_lowest_kcal_per_mol": 0.91}
{"conformer": "3", "shape": "C4-C5-C6-N7 -177°; C6-N7-C8-O9 -60°; N7-C8-O9-C10 -68°", "energy_above_the_lowest_kcal_per_mol": 0.92}
{"conformer": "4", "shape": "C4-C5-C6-N7 180°; C6-N7-C8-O9 180°; N7-C8-O9-C10 -180°", "energy_above_the_lowest_kcal_per_mol": 2.10}
{"conformer": "5", "shape": "C4-C5-C6-N7 177°; C6-N7-C8-O9 61°; N7-C8-O9-C10 172°", "energy_above_the_lowest_kcal_per_mol": 2.37}